Conformers (calculated, gas phase, atoms numbered as in the SMILES, hydrogens last, machine-learned potential, ±0.4 kJ/mol)

C=C[C@H](CF)N/C=C/C1CC1:

conformer	shape	energy above the lowest (kJ/mol)
1	C1-C2-C3-C4 -93°; C2-C3-C4-F5 -177°; C2-C3-N6-C7 -76°; C3-N6-C7-C8 14°; C7-C8-C9-C10 -100°	0.0
2	C1-C2-C3-C4 -110°; C2-C3-C4-F5 -178°; C2-C3-N6-C7 -64°; C3-N6-C7-C8 -142°; C7-C8-C9-C10 -31°	1.2
3	C1-C2-C3-C4 -115°; C2-C3-C4-F5 -64°; C2-C3-N6-C7 -67°; C3-N6-C7-C8 -15°; C7-C8-C9-C10 -103°	2.4
4	C1-C2-C3-C4 -114°; C2-C3-C4-F5 -65°; C2-C3-N6-C7 -65°; C3-N6-C7-C8 -16°; C7-C8-C9-C10 30°	2.5
5	C1-C2-C3-C4 137°; C2-C3-C4-F5 -62°; C2-C3-N6-C7 -165°; C3-N6-C7-C8 17°; C7-C8-C9-C10 -100°	4.5

C=C[C@H](CF)N/C=C\C1CC1:

conformer	shape	energy above the lowest (kJ/mol)
1	C1-C2-C3-C4 -113°; C2-C3-C4-F5 -179°; C2-C3-N6-C7 -66°; C3-N6-C7-C8 -148°; C7-C8-C9-C10 -56°	0.0
2	C1-C2-C3-C4 -121°; C2-C3-C4-F5 -63°; C2-C3-N6-C7 -63°; C3-N6-C7-C8 149°; C7-C8-C9-C10 -132°	0.7
3	C1-C2-C3-C4 139°; C2-C3-C4-F5 172°; C2-C3-N6-C7 71°; C3-N6-C7-C8 147°; C7-C8-C9-C10 -59°	3.3
4	C1-C2-C3-C4 -1°; C2-C3-C4-F5 -66°; C2-C3-N6-C7 -69°; C3-N6-C7-C8 146°; C7-C8-C9-C10 -59°	4.8
5	C1-C2-C3-C4 -113°; C2-C3-C4-F5 69°; C2-C3-N6-C7 -158°; C3-N6-C7-C8 154°; C7-C8-C9-C10 -64°	7.4

Cc1ccc([C@H](C=O)Cc2ccc(Cl)cc2)cc1:

conformer	shape	energy above the lowest (kJ/mol)
1	C4-C5-C6-C7 52°; C5-C6-C7-O8 -120°; C5-C6-C9-C10 -63°; C6-C9-C10-C11 -87°	0.0
2	C4-C5-C6-C7 -133°; C5-C6-C7-O8 -120°; C5-C6-C9-C10 -60°; C6-C9-C10-C11 -84°	0.1
3	C4-C5-C6-C7 43°; C5-C6-C7-O8 -142°; C5-C6-C9-C10 52°; C6-C9-C10-C11 91°	2.3
4	C4-C5-C6-C7 -139°; C5-C6-C7-O8 -142°; C5-C6-C9-C10 53°; C6-C9-C10-C11 -89°	2.4
5	C4-C5-C6-C7 55°; C5-C6-C7-O8 -106°; C5-C6-C9-C10 -168°; C6-C9-C10-C11 81°	3.2

CCOC(=O)/C=C/Br:

conformer	shape	energy above the lowest (kJ/mol)
1	C1-C2-O3-C4 -179°; C2-O3-C4-O5 0°; O3-C4-C6-C7 -180°	0.0
2	C1-C2-O3-C4 83°; C2-O3-C4-O5 1°; O3-C4-C6-C7 -179°	0.3
3	C1-C2-O3-C4 -179°; C2-O3-C4-O5 0°; O3-C4-C6-C7 0°	1.7
4	C1-C2-O3-C4 -83°; C2-O3-C4-O5 -1°; O3-C4-C6-C7 -2°	2.1

OC[C@H](Br)Cc1ccc(Cl)cc1:

conformer	shape	energy above the lowest (kJ/mol)
1	H13-O1-C2-C3 -63°; O1-C2-C3-Br4 66°; C2-C3-C5-C6 -64°; C3-C5-C6-C7 -85°	0.0
2	H13-O1-C2-C3 60°; O1-C2-C3-Br4 -63°; C2-C3-C5-C6 -65°; C3-C5-C6-C7 -73°	4.1
3	H13-O1-C2-C3 -64°; O1-C2-C3-Br4 65°; C2-C3-C5-C6 -174°; C3-C5-C6-C7 -102°	4.6
4	H13-O1-C2-C3 62°; O1-C2-C3-Br4 -63°; C2-C3-C5-C6 53°; C3-C5-C6-C7 -91°	6.9
5	H13-O1-C2-C3 171°; O1-C2-C3-Br4 -177°; C2-C3-C5-C6 55°; C3-C5-C6-C7 92°	7.7

Cc1ccc([C@H](C)[C@H]2CNC[C@H]3CCCC[C@H]32)cc1:

conformer	shape	energy above the lowest (kJ/mol)
1	C4-C5-C6-C7 66°; C5-C6-C8-C9 -179°; C6 on C8 equatorial; C13 on C12 equatorial; C16 on C17 axial; C11 on C12 axial; C8 on C17 equatorial	0.0
2	C4-C5-C6-C7 24°; C5-C6-C8-C9 -51°; C6 on C8 equatorial; C13 on C12 equatorial; C16 on C17 axial; C11 on C12 axial; C8 on C17 equatorial	17.4
3	C4-C5-C6-C7 -110°; C5-C6-C8-C9 -180°	21.9
4	C4-C5-C6-C7 -110°; C5-C6-C8-C9 -177°	23.4
5	C4-C5-C6-C7 -117°; C5-C6-C8-C9 -179°	25.6